Interaction energies (computed, gas phase, molecules kept rigid in the shapes that they have in contact, zero with the same shapes far apart, ±0.1 kcal/mol):

ClC(Cl)Cl and ClCl, Cl···Cl:

distance (Å)  energy (kcal/mol)
2.87          -0.8
3.07          -2.1
3.27          -2.4
3.47          -2.2
3.67          -1.9
3.97          -1.4
4.27          -1.0
4.77          -0.5
5.27          -0.3
6.27          -0.1
7.27          0.0
9.27          0.0

CC/C=C/CS and FC(F)F, S···C:

distance (Å)  energy (kcal/mol)
3.24          -1.7
3.44          -3.2
3.64          -3.6
3.84          -3.4
4.04          -3.0
4.34          -2.3
4.64          -1.8
5.14          -1.1
5.64          -0.7
6.64          -0.3
7.64          -0.2
9.64          -0.1

NS(=O)(=O)CF and C, S···C:

distance (Å)  energy (kcal/mol)
3.79          -0.6
3.99          -1.6
4.19          -1.9
4.39          -1.8
4.59          -1.5
4.89          -1.1
5.19          -0.8
5.69          -0.4
6.19          -0.2
7.19          -0.1
8.19          0.0
10.19         0.0